Bond lengths and angles (computed, gas phase, atoms numbered as in the SMILES, hydrogens last):

**C=C[C@H](CC#N)OC(=O)CC(=O)O**

| bond | length (Å) |
| --- | --- |
| C1=C2 | 1.330 |
| C2-C3 | 1.492 |
| C3-C4 | 1.531 |
| C4-C5 | 1.463 |
| C5#N6 | 1.156 |
| C3-O7 | 1.442 |
| O7-C8 | 1.344 |
| C8=O9 | 1.201 |
| C8-C10 | 1.504 |
| C10-C11 | 1.510 |
| C11=O12 | 1.201 |
| C11-O13 | 1.343 |

| angle | value (degrees) |
| --- | --- |
| C1-C2-C3 | 122.5 |
| C2-C3-C4 | 113.4 |
| C2-C3-O7 | 107.3 |
| C4-C3-O7 | 107.8 |
| C3-C4-C5 | 111.7 |
| C4-C5-N6 | 178.1 |
| C3-O7-C8 | 115.5 |
| O7-C8-O9 | 124.8 |
| O7-C8-C10 | 110.2 |
| O9-C8-C10 | 125.0 |
| C8-C10-C11 | 108.4 |
| C10-C11-O12 | 125.0 |
| C10-C11-O13 | 111.3 |
| O12-C11-O13 | 123.7 |

**C=C[C@H](CC#N)OC(=O)CCC**

| bond | length (Å) |
| --- | --- |
| C1=C2 | 1.330 |
| C2-C3 | 1.493 |
| C3-C4 | 1.532 |
| C4-C5 | 1.463 |
| C5#N6 | 1.156 |
| C3-O7 | 1.438 |
| O7-C8 | 1.350 |
| C8=O9 | 1.205 |
| C8-C10 | 1.504 |
| C10-C11 | 1.521 |
| C11-C12 | 1.522 |

| angle | value (degrees) |
| --- | --- |
| C1-C2-C3 | 122.6 |
| C2-C3-C4 | 112.8 |
| C2-C3-O7 | 106.7 |
| C4-C3-O7 | 109.4 |
| C3-C4-C5 | 111.9 |
| C4-C5-N6 | 179.0 |
| C3-O7-C8 | 115.9 |
| O7-C8-O9 | 123.2 |
| O7-C8-C10 | 111.0 |
| O9-C8-C10 | 125.9 |
| C8-C10-C11 | 112.7 |
| C10-C11-C12 | 112.4 |

**C=C[C@H](CC#N)OC(=O)CCC(=O)O**

| bond | length (Å) |
| --- | --- |
| C1=C2 | 1.330 |
| C2-C3 | 1.494 |
| C3-C4 | 1.535 |
| C4-C5 | 1.460 |
| C5#N6 | 1.156 |
| C3-O7 | 1.431 |
| O7-C8 | 1.345 |
| C8=O9 | 1.204 |
| C8-C10 | 1.505 |
| C10-C11 | 1.515 |
| C11-C12 | 1.504 |
| C12=O13 | 1.205 |
| C12-O14 | 1.343 |

| angle | value (degrees) |
| --- | --- |
| C1-C2-C3 | 125.1 |
| C2-C3-C4 | 112.4 |
| C2-C3-O7 | 109.0 |
| C4-C3-O7 | 107.2 |
| C3-C4-C5 | 111.2 |
| C4-C5-N6 | 178.1 |
| C3-O7-C8 | 115.7 |
| O7-C8-O9 | 124.0 |
| O7-C8-C10 | 111.3 |
| O9-C8-C10 | 124.7 |
| C8-C10-C11 | 110.7 |
| C10-C11-C12 | 111.0 |
| C11-C12-O13 | 125.2 |
| C11-C12-O14 | 111.8 |

**C=C[C@H](CC#N)OC(=O)CCl**

| bond | length (Å) |
| --- | --- |
| C1=C2 | 1.330 |
| C2-C3 | 1.492 |
| C3-C4 | 1.531 |
| C4-C5 | 1.462 |
| C5#N6 | 1.156 |
| C3-O7 | 1.443 |
| O7-C8 | 1.346 |
| C8=O9 | 1.198 |
| C8-C10 | 1.511 |
| C10-Cl11 | 1.759 |

| angle | value (degrees) |
| --- | --- |
| C1-C2-C3 | 122.6 |
| C2-C3-C4 | 112.8 |
| C2-C3-O7 | 106.7 |
| C4-C3-O7 | 109.4 |
| C3-C4-C5 | 111.8 |
| C4-C5-N6 | 178.6 |
| C3-O7-C8 | 115.7 |
| O7-C8-O9 | 124.7 |
| O7-C8-C10 | 108.3 |
| O9-C8-C10 | 127.1 |
| C8-C10-Cl11 | 112.2 |

**C=C[C@H](CC#N)OC(=O)C[S@](C)=O**

| bond | length (Å) |
| --- | --- |
| C1=C2 | 1.330 |
| C2-C3 | 1.490 |
| C3-C4 | 1.533 |
| C4-C5 | 1.461 |
| C5#N6 | 1.156 |
| C3-O7 | 1.444 |
| O7-C8 | 1.337 |
| C8=O9 | 1.206 |
| C8-C10 | 1.502 |
| C10-S11 | 1.834 |
| S11-C12 | 1.793 |
| S11=O13 | 1.482 |

| angle | value (degrees) |
| --- | --- |
| C1-C2-C3 | 122.7 |
| C2-C3-C4 | 112.7 |
| C2-C3-O7 | 107.1 |
| C4-C3-O7 | 106.8 |
| C3-C4-C5 | 110.7 |
| C4-C5-N6 | 178.5 |
| C3-O7-C8 | 115.7 |
| O7-C8-O9 | 124.9 |
| O7-C8-C10 | 110.7 |
| O9-C8-C10 | 124.4 |
| C8-C10-S11 | 107.6 |
| C10-S11-C12 | 97.3 |
| C10-S11-O13 | 106.2 |
| C12-S11-O13 | 106.6 |

**C=C[C@H](CC#N)OC(=O)C[S@@](C)=O**

| bond | length (Å) |
| --- | --- |
| C1=C2 | 1.330 |
| C2-C3 | 1.498 |
| C3-C4 | 1.527 |
| C4-C5 | 1.462 |
| C5#N6 | 1.156 |
| C3-O7 | 1.434 |
| O7-C8 | 1.342 |
| C8=O9 | 1.204 |
| C8-C10 | 1.502 |
| C10-S11 | 1.824 |
| S11-C12 | 1.793 |
| S11=O13 | 1.481 |

| angle | value (degrees) |
| --- | --- |
| C1-C2-C3 | 125.1 |
| C2-C3-C4 | 110.8 |
| C2-C3-O7 | 112.0 |
| C4-C3-O7 | 105.4 |
| C3-C4-C5 | 111.6 |
| C4-C5-N6 | 178.5 |
| C3-O7-C8 | 116.3 |
| O7-C8-O9 | 124.7 |
| O7-C8-C10 | 110.8 |
| O9-C8-C10 | 124.4 |
| C8-C10-S11 | 111.9 |
| C10-S11-C12 | 98.1 |
| C10-S11-O13 | 107.1 |
| C12-S11-O13 | 106.8 |